Distorted molecules: computed positions (Å), relaxed positions (Å), forces (kcal/mol/Å, ±0.2) and work on the way back, half of force times distance (kcal/mol); atoms in the order of the SMILES, hydrogens last

N[C@@H](CF)CS:

atom,x (Å),y (Å),z (Å),x0 (Å),y0 (Å),z0 (Å),Fx (kcal/mol/Å),Fy (kcal/mol/Å),Fz (kcal/mol/Å),work (kcal/mol)
N1,-0.965,-0.753,1.205,-1.018,-0.887,1.022,-7.1,-53.1,-118.6,14.6
C2,-0.267,-0.485,-0.180,-0.180,-0.623,-0.136,74.4,-43.9,187.9,10.4
C3,-0.936,0.548,-0.879,-0.946,0.355,-1.002,53.5,-441.9,-150.0,51.6
F4,-0.337,0.672,-1.996,-0.173,0.738,-2.093,64.7,47.1,-113.8,12.4
C5,1.271,0.127,0.244,1.234,-0.129,0.179,23.6,-195.4,-76.0,27.0
S6,1.198,1.465,1.189,1.294,1.404,1.149,6.4,69.4,39.3,-2.6
H7,-0.940,-0.074,1.874,-0.955,-0.109,1.670,16.3,43.9,44.8,-5.5
H8,-0.637,-1.675,1.421,-0.703,-1.712,1.512,-1.7,4.1,23.6,1.1
H9,-0.180,-1.590,-0.517,-0.073,-1.555,-0.695,-3.6,56.0,-14.7,2.1
H10,-1.946,-0.200,-1.167,-1.859,-0.104,-1.372,36.8,44.0,13.0,2.4
H11,-1.385,1.198,-0.623,-1.195,1.254,-0.438,-206.1,360.6,163.7,5.7
H12,1.737,0.035,-0.809,1.812,0.005,-0.731,1.1,29.8,40.1,1.2
H13,1.958,-0.775,0.861,1.741,-0.872,0.795,-52.6,55.6,-36.3,4.2
H14,0.779,2.179,0.167,1.021,2.238,0.140,-5.7,23.7,-3.1,0.1

Sum of the work: 124.6 kcal/mol. Energy above the relaxed shape: 131.6 kcal/mol

C[C@@H](O)CC(=O)N=[N+]=[N-]:

atom,x (Å),y (Å),z (Å),x0 (Å),y0 (Å),z0 (Å),Fx (kcal/mol/Å),Fy (kcal/mol/Å),Fz (kcal/mol/Å),work (kcal/mol)
C1,-0.587,0.113,-2.389,-0.658,0.136,-2.325,-204.2,-62.8,262.3,14.9
C2,0.265,0.115,-1.091,0.246,0.095,-1.115,-60.8,-83.3,-28.7,1.8
O3,0.853,1.269,-1.036,0.936,1.331,-1.069,83.0,116.0,35.9,6.4
C4,-0.530,-0.179,0.186,-0.555,-0.128,0.160,10.8,47.9,-21.0,1.4
C5,0.402,-0.210,1.435,0.314,-0.192,1.382,-55.2,-3.0,-97.9,5.0
O6,1.542,0.085,1.472,1.486,0.105,1.420,76.5,28.3,-5.5,-1.7
N7,-0.325,-0.687,2.399,-0.408,-0.640,2.518,-47.2,-35.3,132.2,9.0
N8,0.346,-0.688,3.549,0.306,-0.658,3.547,-78.7,4.6,-164.1,1.8
N9,0.918,-0.756,4.451,0.867,-0.708,4.518,69.1,-7.5,127.2,2.3
H10,-0.148,0.291,-3.144,-0.068,0.300,-3.223,144.0,50.1,-226.9,14.9
H11,-1.205,-0.883,-2.470,-1.209,-0.798,-2.432,28.8,41.6,1.1,1.7
H12,-1.374,0.950,-2.226,-1.370,0.954,-2.228,25.4,-29.6,-9.1,0.0
H13,1.004,-0.633,-1.222,0.966,-0.724,-1.223,17.4,-32.6,0.5,1.2
H14,1.533,1.237,-0.306,1.555,1.273,-0.335,-24.6,4.4,-26.0,0.2
H15,-1.207,-0.964,0.016,-1.145,-1.044,0.108,-3.9,-45.5,9.9,2.2
H16,-1.309,0.609,0.261,-1.259,0.697,0.299,19.5,6.5,10.1,1.0

Sum of the work: 62.0 kcal/mol. Energy above the relaxed shape: 56.8 kcal/mol

O=C1[C@@H](Cl)CC[C@@H]1c1ccccc1:

atom,x (Å),y (Å),z (Å),x0 (Å),y0 (Å),z0 (Å),Fx (kcal/mol/Å),Fy (kcal/mol/Å),Fz (kcal/mol/Å),work (kcal/mol)
O1,0.332,-0.180,2.759,0.251,-0.196,2.672,-101.4,-20.8,-110.0,9.1
C2,-0.555,-0.357,1.796,-0.555,-0.357,1.796,88.1,17.3,95.7,0.0
C3,-1.489,-1.565,1.670,-1.489,-1.565,1.670,7.8,4.8,5.8,0.0
Cl4,-2.866,-1.252,2.776,-2.866,-1.252,2.776,-0.1,0.1,0.0,0.0
C5,-1.942,-1.527,0.223,-1.942,-1.527,0.223,0.0,0.4,-0.6,0.0
C6,-2.024,-0.027,-0.091,-2.024,-0.027,-0.091,-0.4,-0.5,0.3,0.0
C7,-0.806,0.586,0.606,-0.806,0.586,0.606,3.7,-1.6,8.5,0.0
C8,0.463,0.680,-0.220,0.463,0.680,-0.220,2.6,0.1,-0.8,0.0
C9,0.603,0.070,-1.464,0.603,0.070,-1.464,-0.6,-0.1,0.4,0.0
C10,1.797,0.172,-2.175,1.797,0.172,-2.175,0.3,0.3,0.0,0.0
C11,2.867,0.881,-1.647,2.867,0.881,-1.647,0.1,-0.1,-0.4,0.0
C12,2.738,1.489,-0.401,2.738,1.489,-0.401,0.2,0.1,0.0,0.0
C13,1.549,1.387,0.306,1.549,1.387,0.306,-1.1,0.3,0.3,0.0
H14,-1.017,-2.482,2.005,-1.017,-2.482,2.005,-0.2,-0.3,0.0,0.0
H15,-1.167,-2.001,-0.383,-1.167,-2.001,-0.383,0.1,0.1,-0.1,0.0
H16,-2.878,-2.058,0.064,-2.878,-2.058,0.064,0.5,0.2,0.6,0.0
H17,-2.054,0.181,-1.158,-2.054,0.181,-1.158,0.4,0.1,0.6,0.0
H18,-2.934,0.380,0.349,-2.934,0.380,0.349,0.0,0.0,0.2,0.0
H19,-1.020,1.574,1.013,-1.020,1.574,1.013,0.0,0.3,-0.2,0.0
H20,-0.215,-0.486,-1.898,-0.215,-0.486,-1.898,0.0,0.0,0.0,0.0
H21,1.884,-0.302,-3.141,1.884,-0.302,-3.141,0.0,-0.2,-0.1,0.0
H22,3.792,0.963,-2.200,3.792,0.963,-2.200,-0.1,-0.1,0.1,0.0
H23,3.565,2.042,0.020,3.565,2.042,0.020,-0.1,0.0,0.0,0.0
H24,1.456,1.851,1.278,1.456,1.851,1.278,0.1,-0.4,0.1,0.0

Sum of the work: 9.1 kcal/mol. Energy above the relaxed shape: 10.4 kcal/mol

O=C/C=C/[C@@H]1CO1:

atom,x (Å),y (Å),z (Å),x0 (Å),y0 (Å),z0 (Å),Fx (kcal/mol/Å),Fy (kcal/mol/Å),Fz (kcal/mol/Å),work (kcal/mol)
O1,0.644,3.411,1.223,0.694,3.426,1.249,-14.5,38.4,7.1,0.0
C2,-0.083,2.529,0.825,0.042,2.492,0.840,147.1,-39.2,20.7,10.1
C3,0.669,1.223,0.622,0.577,1.140,0.643,-250.5,-60.7,-85.1,13.1
C4,-0.217,0.161,0.115,-0.207,0.170,0.159,190.4,16.8,53.8,2.2
C5,0.209,-1.308,-0.157,0.238,-1.208,-0.083,-14.5,165.4,4.9,8.2
C6,-0.348,-1.918,-1.298,-0.337,-1.989,-1.185,17.0,-64.9,-20.3,1.3
O7,-0.722,-2.167,0.146,-0.748,-2.221,0.157,-61.2,-73.4,-14.4,2.7
H8,-1.088,2.651,0.691,-1.028,2.611,0.590,-66.9,-1.0,-15.0,-1.2
H9,1.540,0.898,0.913,1.614,0.972,0.900,112.0,-12.4,40.3,3.4
H10,-1.110,0.285,-0.241,-1.246,0.382,-0.078,-122.7,34.6,-35.3,7.1
H11,1.144,-1.384,0.155,1.234,-1.463,0.258,98.8,-32.2,27.0,7.1
H12,0.299,-2.776,-1.737,0.254,-2.779,-1.630,-38.6,35.5,13.6,1.5
H13,-1.106,-1.409,-1.886,-1.083,-1.530,-1.821,3.5,-7.0,2.7,0.6

Sum of the work: 56.2 kcal/mol. Energy above the relaxed shape: 57.7 kcal/mol